**Enthalpies of isomers (calculated, isolated molecules, 298.15 K)**

**C10H10N2 (±0.2 kcal/mol)**

| isomer | ΔH relative to the lowest isomer listed (kcal/mol) |
| --- | --- |
| N#CC[C@@H]1C=C[C@H](CC#N)C=C1 | 0.0 |
| N#CC[C@@H]1C=C[C@@H](CC#N)C=C1 | 1.1 |

**C8H8BrF3O2 (±0.2 kcal/mol)**

| isomer | ΔH relative to the lowest isomer listed (kcal/mol) |
| --- | --- |
| CC#C[C@H]1C[C@H]1O[C@@H](Br)OC(F)(F)F | 0.0 |
| CC#C[C@H]1C[C@@H]1O[C@H](Br)OC(F)(F)F | 0.6 |
| CC#C[C@H]1C[C@@H]1O[C@@H](Br)OC(F)(F)F | 0.6 |
| CC#C[C@H]1C[C@H]1O[C@H](Br)OC(F)(F)F | 0.7 |

**C7H18O2SSi (±0.2 kcal/mol)**

| isomer | ΔH relative to the lowest isomer listed (kcal/mol) |
| --- | --- |
| C[S@](=O)C[C@@H](CO)[Si](C)(C)C | 0.0 |
| C[S@](=O)C[C@H](CO)[Si](C)(C)C | 1.0 |

**C12H26N5O2PSSi (±0.3 kcal/mol)**

| isomer | ΔH relative to the lowest isomer listed (kcal/mol) |
| --- | --- |
| C[C@H]([P@](C)[C@@]1(S(=O)(=O)Nc2c[nH]cn2)CCNN1)[Si](C)(C)C | 0.0 |
| C[C@H]([P@@](C)[C@@]1(S(=O)(=O)Nc2c[nH]cn2)CCNN1)[Si](C)(C)C | 2.1 |
| C[C@H]([P@](C)[C@]1(S(=O)(=O)Nc2c[nH]cn2)CCNN1)[Si](C)(C)C | 3.8 |
| C[C@H]([P@@](C)[C@]1(S(=O)(=O)Nc2c[nH]cn2)CCNN1)[Si](C)(C)C | 6.9 |

**C10H9FO2S (±0.6 kcal/mol)**

| isomer | ΔH relative to the lowest isomer listed (kcal/mol) |
| --- | --- |
| O=C(O)CC(=S)Cc1ccc(F)cc1 | 0.0 |
| O=CCSC(=O)Cc1ccc(F)cc1 | 7.4 |
| COC(=O)CC(=S)c1ccc(F)cc1 | 9.0 |
| O=S1(=O)CCC=C1c1ccc(F)cc1 | 18.8 |

**C13H14O2 (±0.2 kcal/mol)**

| isomer | ΔH relative to the lowest isomer listed (kcal/mol) |
| --- | --- |
| COC(=O)[C@H]1C[C@@H]1/C=C/c1ccccc1 | 0.0 |
| COC(=O)[C@H]1C[C@H]1/C=C/c1ccccc1 | 0.7 |
| COC(=O)[C@H]1C[C@@H]1/C=C\c1ccccc1 | 1.5 |
| COC(=O)[C@H]1C[C@H]1/C=C\c1ccccc1 | 2.5 |